# Reaction energies (computed, isolated molecules, 298.15 K, machine-learned potential, ±0.6 kcal/mol)

| reaction | type | ΔH (kcal/mol) |
| --- | --- | --- |
| NCCC(=O)NCO + ClCl (chlorine) ⇌ NCC(Cl)C(=O)NCO + Cl (hydrogen chloride) | chlorination of a saturated carbon | -27.6 |